Conformers (calculated, gas phase, atoms numbered as in the SMILES, hydrogens last, ±0.1 kcal/mol):

Cc1cc(N(C)C)cc(C[C@](C)(CCN)n2ncnn2)c1C(C)C

conformer,shape,ΔE (kcal/mol)
1,C3-C4-N5-C6 20°; C8-C9-C10-C11 -80°; C9-C10-C11-C12 -51°; C10-C11-C13-C14 -174°; C11-C13-C14-N15 176°,0.00
2,C3-C4-N5-C6 -20°; C8-C9-C10-C11 86°; C9-C10-C11-C12 61°; C10-C11-C13-C14 -173°; C11-C13-C14-N15 174°,0.60
3,C3-C4-N5-C6 -163°; C8-C9-C10-C11 -65°; C9-C10-C11-C12 -40°; C10-C11-C13-C14 -54°; C11-C13-C14-N15 -178°,1.07
4,C3-C4-N5-C6 20°; C8-C9-C10-C11 -66°; C9-C10-C11-C12 -44°; C10-C11-C13-C14 70°; C11-C13-C14-N15 80°,2.61
5,C3-C4-N5-C6 17°; C8-C9-C10-C11 -11°; C9-C10-C11-C12 -61°; C10-C11-C13-C14 -156°; C11-C13-C14-N15 -63°,3.04

O=C(O)[C@H](NS)c1ccco1

conformer,shape,ΔE (kcal/mol)
1,O1-C2-O3-H12 2°; O1-C2-C4-N5 25°; C2-C4-N5-S6 -179°; C4-N5-S6-H15 63°; C2-C4-C7-C8 -118°,0.00
2,O1-C2-O3-H12 0°; O1-C2-C4-N5 -142°; C2-C4-N5-S6 172°; C4-N5-S6-H15 61°; C2-C4-C7-C8 -111°,1.11
3,O1-C2-O3-H12 0°; O1-C2-C4-N5 -12°; C2-C4-N5-S6 161°; C4-N5-S6-H15 -65°; C2-C4-C7-C8 89°,1.56
4,O1-C2-O3-H12 178°; O1-C2-C4-N5 -161°; C2-C4-N5-S6 82°; C4-N5-S6-H15 61°; C2-C4-C7-C8 -8°,1.68
5,O1-C2-O3-H12 1°; O1-C2-C4-N5 -13°; C2-C4-N5-S6 154°; C4-N5-S6-H15 107°; C2-C4-C7-C8 -124°,1.88

C[C@H](C=O)/C=C/S(C)(=O)=O

conformer,shape,ΔE (kcal/mol)
1,C1-C2-C3-O4 -125°; C1-C2-C5-C6 -119°; C5-C6-S7-C8 108°,0.00
2,C1-C2-C3-O4 0°; C1-C2-C5-C6 -133°; C5-C6-S7-C8 -113°,0.03
3,C1-C2-C3-O4 -121°; C1-C2-C5-C6 0°; C5-C6-S7-C8 -107°,0.10
4,C1-C2-C3-O4 117°; C1-C2-C5-C6 -120°; C5-C6-S7-C8 115°,0.24
5,C1-C2-C3-O4 109°; C1-C2-C5-C6 -121°; C5-C6-S7-C8 -113°,0.70

C#C[C@H]1CSCC[C@]1(SC[C@]1(Cl)CCN[C@@H]1C#N)C(N)=O

conformer,shape,ΔE (kcal/mol)
1,C7-C8-S9-C10 -169°; C8-S9-C10-C11 -141°; S9-C10-C11-Cl12 -55°; C7-C8-C19-N20 44°; C8-C19-N20-H38 22°; C2 on C3 axial; S9 on C8 equatorial; C19 on C8 axial,0.00
2,C7-C8-S9-C10 172°; C8-S9-C10-C11 132°; S9-C10-C11-Cl12 58°; C7-C8-C19-N20 32°; C8-C19-N20-H38 168°; C2 on C3 axial; S9 on C8 equatorial; C19 on C8 axial,1.19
3,C7-C8-S9-C10 174°; C8-S9-C10-C11 155°; S9-C10-C11-Cl12 161°; C7-C8-C19-N20 37°; C8-C19-N20-H38 28°; C2 on C3 axial; S9 on C8 equatorial; C19 on C8 axial,1.44
4,C7-C8-S9-C10 -165°; C8-S9-C10-C11 -133°; S9-C10-C11-Cl12 70°; C7-C8-C19-N20 45°; C8-C19-N20-H38 21°; C2 on C3 axial; S9 on C8 equatorial; C19 on C8 axial,2.33
5,C7-C8-S9-C10 167°; C8-S9-C10-C11 168°; S9-C10-C11-Cl12 66°; C7-C8-C19-N20 -162°; C8-C19-N20-H38 175°; C2 on C3 axial; S9 on C8 equatorial; C19 on C8 axial,5.06

C#C[C@H]1CSCC[C@@]1(SC[C@]1(Cl)CCN[C@H]1C#N)C(N)=O

conformer,shape,ΔE (kcal/mol)
1,C7-C8-S9-C10 20°; C8-S9-C10-C11 101°; S9-C10-C11-Cl12 171°; C7-C8-C19-N20 157°; C8-C19-N20-H38 9°; C2 on C3 equatorial; S9 on C8 equatorial; C19 on C8 axial,0.00
2,C7-C8-S9-C10 66°; C8-S9-C10-C11 122°; S9-C10-C11-Cl12 -84°; C7-C8-C19-N20 159°; C8-C19-N20-H38 167°; C2 on C3 equatorial; S9 on C8 equatorial; C19 on C8 axial,0.35
3,C7-C8-S9-C10 -75°; C8-S9-C10-C11 159°; S9-C10-C11-Cl12 62°; C7-C8-C19-N20 172°; C8-C19-N20-H38 8°; C2 on C3 equatorial; S9 on C8 equatorial; C19 on C8 axial,1.40
4,C7-C8-S9-C10 -65°; C8-S9-C10-C11 139°; S9-C10-C11-Cl12 178°; C7-C8-C19-N20 -72°; C8-C19-N20-H38 -15°; C2 on C3 equatorial; S9 on C8 equatorial; C19 on C8 axial,2.00

C#C[C@H]1CSCC[C@@]1(SC[C@]1(Cl)CCN[C@@H]1C#N)C(N)=O

conformer,shape,ΔE (kcal/mol)
1,C7-C8-S9-C10 69°; C8-S9-C10-C11 -154°; S9-C10-C11-Cl12 -60°; C7-C8-C19-N20 160°; C8-C19-N20-H38 172°; C2 on C3 equatorial; S9 on C8 equatorial; C19 on C8 axial,0.00
2,C7-C8-S9-C10 168°; C8-S9-C10-C11 -152°; S9-C10-C11-Cl12 71°; C7-C8-C19-N20 -76°; C8-C19-N20-H38 -18°; C2 on C3 equatorial; S9 on C8 equatorial; C19 on C8 axial,3.31
3,C7-C8-S9-C10 163°; C8-S9-C10-C11 -119°; S9-C10-C11-Cl12 -178°; C7-C8-C19-N20 151°; C8-C19-N20-H38 2°; C2 on C3 equatorial; S9 on C8 equatorial; C19 on C8 axial,3.35
4,C7-C8-S9-C10 163°; C8-S9-C10-C11 -154°; S9-C10-C11-Cl12 -49°; C7-C8-C19-N20 -54°; C8-C19-N20-H38 -172°; C2 on C3 equatorial; S9 on C8 equatorial; C19 on C8 axial; hydrogen bond N20-H···N18 2.30 Å,4.05
5,C7-C8-S9-C10 -69°; C8-S9-C10-C11 163°; S9-C10-C11-Cl12 180°; C7-C8-C19-N20 -62°; C8-C19-N20-H38 -175°; C2 on C3 equatorial; S9 on C8 equatorial; C19 on C8 axial,4.55